# Conformers (calculated, isolated molecules, atoms numbered as in the SMILES, hydrogens last, from a machine-learned potential, ±0.4 kJ/mol)

## C1OC[C@H]2CC[C@H]3CN[C@]32O1

conformer: shape | energy above the lowest (kJ/mol)
1: C5 on C4 equatorial; N9 on C10 axial; C7 on C10 equatorial | 0.0
2: differs in other angles | 8.1
3: differs in other angles | 18.6

## C1OC[C@H]2CC[C@H]3CN[C@@]32O1

1: C5 on C4 axial; N9 on C10 axial; C7 on C10 equatorial | 0.0
2: differs in other angles | 20.6
3: differs in other angles | 32.1

## C1OC[C@H]2CC[C@@H]3CN[C@@]32O1

1: differs in other angles | 0.0
2: differs in other angles | 8.4

## C1OC[C@H]2CCS[C@H]2O1

1: C5 on C4 axial; S7 on C8 equatorial | 0.0
2: C5 on C4 equatorial; S7 on C8 axial | 2.1
3: differs in other angles | 13.6
4: differs in other angles | 17.4

## C1OC[C@H]2CCS[C@@H]2O1

1: C5 on C4 equatorial; S7 on C8 equatorial | 0.0
2: differs in other angles | 20.6

## C1C[C@H]2C[C@@H]3OCOC[C@H]3N[C@H]2O1

1: C2 on C3 axial; O6 on C5 equatorial; C9 on C10 equatorial; O13 on C12 equatorial; C4 on C5 equatorial; N11 on C10 equatorial | 0.0
2: differs in other angles | 27.6
3: differs in other angles | 29.0
4: differs in other angles | 35.4